(CdTe)15 clusters by shape (from a machine-learned potential, ±0.017 eV), calculated

| shape | neighbours per atom | length × width × height (Å) | energy above the lowest of the shapes tried (eV) |
| --- | --- | --- | --- |
| irregular | 3.1 | 10.8 × 8.8 × 6.1 | 0.00 |
| stack of 5 rings of 6 atoms | 3.6 | 11.9 × 6.2 × 5.4 | 0.89 |

Lowest (Å):
Cd 3.060 0.199 0.019
Te 3.400 2.872 -0.484
Cd 1.064 3.940 0.439
Te -1.639 3.948 0.577
Cd -2.231 1.515 1.768
Te -0.904 -0.842 2.012
Cd -3.133 -2.570 1.889
Te -2.083 -4.467 0.123
Cd -0.230 -2.444 -0.192
Te 2.176 -2.041 -1.371
Te 4.565 -0.829 2.123
Cd 3.757 3.461 2.180
Te 1.878 5.632 2.614
Cd -0.765 4.454 3.147
Te -3.880 2.283 3.770
Cd -4.681 -0.165 4.566
Te -5.326 -2.603 3.466
Cd -0.698 -4.882 2.450
Te 2.010 -4.656 2.999
Cd 2.878 -2.831 1.239
Cd 2.995 0.205 4.112
Te 4.369 2.624 4.690
Cd 1.940 3.801 4.947
Te -0.631 3.783 5.783
Cd -1.594 1.097 5.427
Te -3.251 -0.594 6.959
Cd -3.184 -2.823 5.354
Te -1.391 -4.823 5.148
Cd 0.608 -2.896 4.723
Te 0.939 -0.411 5.750

---

(CsI)5 clusters by shape (±0.4 kcal/mol)

shape       neighbours per atom  length × width × height (Å)  energy above the lowest (kcal/mol)
flat sheet  2.6                  14.6 × 3.7 × 0.1             17.6
flat ring   2.0                  11.4 × 11.0 × 0.1            35.9
irregular   3.4                  6.9 × 6.8 × 4.1              0.0

Lowest (Å):
Cs (3.24, 3.27, -0.25); Cs (-0.21, -2.75, -2.59); I (0.79, 4.34, -2.59); Cs (-1.23, 1.60, -0.81); I (2.41, -0.17, -1.61); Cs (1.58, -1.10, 1.99); I (-1.57, -1.96, 0.59); I (-1.71, -0.00, -4.27); Cs (1.40, 1.63, -4.81); I (0.91, 2.38, 2.29)

---

(SrO)3 clusters by shape (machine-learned potential, ±0.4 kcal/mol)

shape       neighbours per atom  length × width × height (Å)  energy above the lowest (kcal/mol)
bent sheet  2.3                  4.3 × 2.5 × 0.6              0.0
flat ring   2.0                  4.3 × 3.9 × 0.0              0.5
chain       1.7                  9.6 × 2.2 × 0.0              79.2
flat sheet  2.3                  4.5 × 2.5 × 0.0              0.3

Lowest (Å):
Sr 0.561 -0.806 1.800
O -0.107 -1.053 -0.314
O -0.976 0.579 2.095
Sr -1.978 0.540 0.053
Sr -0.018 -0.504 -2.474
O -1.554 0.878 -2.157

---

(ZnS)4 clusters by shape (±1.7 kJ/mol)

| shape | neighbours per atom | length × width × height (Å) | energy above the lowest (kJ/mol) |
| --- | --- | --- | --- |
| flat ring | 2.0 | 4.4 × 4.4 × 0.1 | 0 |
| cube | 3.0 | 2.7 × 2.7 × 2.7 | 67 |

Lowest (Å):
atom,x,y,z
Zn,-0.080,0.120,1.553
S,0.001,-1.753,2.586
Zn,0.054,-0.788,4.495
S,0.101,0.251,6.366
S,-0.157,2.031,0.592
Zn,-0.025,3.069,2.459
S,0.110,4.033,4.364
Zn,0.106,2.161,5.401